# Tautomers, computed (gas phase, 298.15 K, ±1.8 kJ/mol)

tautomer A: tautomer B; ΔH (A to B) (kJ/mol); ΔG (A to B) (kJ/mol)
C=COC(=O)CC(F)(F)F: C=COC(O)=CC(F)(F)F; 94.1; 93.4
CC(=O)NC1CN1C#N: CC(O)=NC1CN1C#N; 29.9; 33.8
CC(=O)NC1CN1C#N: C=C(O)NC1CN1C#N; 90.3; 94.1
COC(=O)N1CC(C)CC1=O: COC(=O)N1CC(C)C=C1O; 66.9; 66.6